Vibrations of FC[C@@H]1O[C@@H]1c1cccs1, C7H7FOS, computed (isolated molecules, harmonic)

Frequencies (harmonic, cm-1): 33, 57, 114, 164, 243, 282, 368, 450, 463, 525, 575, 630, 713, 756, 775, 846, 857, 868, 895, 922, 1020, 1042, 1062, 1075, 1097, 1133, 1171, 1179, 1254, 1268, 1279, 1375, 1389, 1424, 1480, 1502, 1519, 1583, 3071, 3129, 3136, 3147, 3220, 3232, 3257
Zero-point energy: 79.5 kcal/mol
Entropy at 298.15 K (vibrations below 60 cm^-1 counted as 60): 399.6 J/(mol K)
Rotational constants (GHz): 1.956, 0.764, 0.705